# Calculated acidities of CC(C)c1cccc2cc(C3CC3)[nH]c12 (gas phase, 298.15 K, machine-learned potential, ±0.6 kcal/mol)

ion formed	atom	deprotonation enthalpy (kcal/mol)
CC(C)c1cccc2cc(C3CC3)[n-]c12	N	344.7